Bonds broken and formed, computed (gas phase, 298.15 K, bond dissociation enthalpies in kcal/mol, ±0.5 kcal/mol)

COP(=O)(OC)Oc1cccc(CS)c1 + hydrogen bromide, Br → SCBr + dimethoxyphosphoryloxybenzene, COP(=O)(OC)Oc1ccccc1: ΔH 8.9 kcal/mol
  broken: C-C in COP(=O)(OC)Oc1cccc(CS)c1 96.8, Br-H in hydrogen bromide, Br 87.2
  formed: C-Br in SCBr 62.3, C-H in dimethoxyphosphoryloxybenzene, COP(=O)(OC)Oc1ccccc1 112.8

CC(=O)OBCCO + hydrogen bromide, Br → CC(=O)Br + OBCCO: ΔH 1.1 kcal/mol
  broken: C-O in CC(=O)OBCCO 86.7, Br-H in hydrogen bromide, Br 87.2
  formed: C-Br in CC(=O)Br 69.3, O-H in OBCCO 103.5

CCc1cccc(OCCl)c1 + hydrogen fluoride, F → CCc1cccc(OC(F)Cl)c1 + hydrogen, [H][H]: ΔH 15.5 kcal/mol
  broken: C-H in CCc1cccc(OCCl)c1 96.8, F-H in hydrogen fluoride, F 136.3
  formed: C-F in CCc1cccc(OC(F)Cl)c1 113.5, H-H in hydrogen, [H][H] 104.1